Calculated acidities (gas phase, 298.15 K, ±2 kJ/mol)

**N#CC1CCC(O)CC1**

ion formed,atom,deprotonation enthalpy (kJ/mol)
N#CC1CCC([O-])CC1,O,1525.4
N#C[C-]1CCC(O)CC1,C,1554.7

**CP(C)c1ncn[nH]1**

ion formed,atom,deprotonation enthalpy (kJ/mol)
CP(C)c1ncn[n-]1,N,1426.7

**CC(=O)NCCC(=O)O**

ion formed,atom,deprotonation enthalpy (kJ/mol)
CC(=O)NCCC(=O)[O-],O,1396.3
CC(=O)[N-]CCC(=O)O,N,1427.8
CC(=O)NC[CH-]C(=O)O,C,1495.5
[CH2-]C(=O)NCCC(=O)O,C,1497.5

**CC#CC1C=CNC=C1**

ion formed,atom,deprotonation enthalpy (kJ/mol)
CC#CC1C=C[N-]C=C1,N,1509.1

**[N-]=[N+]=NC(=O)CCCN**

ion formed,atom,deprotonation enthalpy (kJ/mol)
[N-]=[N+]=NC(=O)[CH-]CCN,C,1480.3
[N-]=[N+]=NC(=O)CCC[NH-],N,1615.3

**O=C1CCCC1[N+](=O)[O-]**

ion formed,atom,deprotonation enthalpy (kJ/mol)
O=C1CCC[C-]1[N+](=O)[O-],C,1401.2
O=C1[CH-]CCC1[N+](=O)[O-],C,1460.4

**CN(C)C=CCCO**

ion formed,atom,deprotonation enthalpy (kJ/mol)
CN(C)C=CCC[O-],O,1578.8